Distorted molecules: calculated positions (Å) and forces (eV/Å, ±0.009); atoms in the order of the SMILES, hydrogens last

## CC(=O)C(=O)/C=C/[C@@H](N)O

Energy above the relaxed shape: 7.342 eV

Positions:
C1 -0.736 2.648 -2.645
C2 -0.281 2.283 -1.194
O3 -0.128 2.594 -0.230
C4 -0.197 0.663 -1.075
O5 -0.473 -0.037 -2.089
C6 0.239 -0.056 0.332
C7 0.363 -1.333 0.308
C8 0.786 -2.105 1.570
N9 0.907 -1.158 2.489
O10 -0.229 -3.162 1.597
H11 -0.578 3.834 -2.546
H12 0.085 2.403 -3.347
H13 -1.563 2.076 -3.003
H14 0.588 0.791 0.861
H15 0.057 -1.982 -0.708
H16 1.699 -2.467 1.292
H17 -0.069 -0.497 2.849
H18 1.457 -1.760 3.335
H19 -0.844 -2.627 1.847

Forces:
C1 3.590 4.120 1.522
C2 -4.203 -14.348 -23.253
O3 3.738 13.402 24.228
C4 -0.449 -4.510 -3.545
O5 0.563 1.530 2.622
C6 -1.075 4.986 -4.747
C7 -0.485 -4.366 -2.145
C8 -3.467 -0.036 -6.187
N9 -0.022 1.463 8.556
O10 6.908 -3.949 -0.882
H11 -1.748 -2.194 -0.985
H12 -0.175 -0.260 0.653
H13 -1.011 0.412 0.258
H14 0.287 -0.310 1.808
H15 0.735 1.954 2.887
H16 2.401 -1.736 0.068
H17 3.808 -3.200 -1.366
H18 -2.375 2.919 -1.886
H19 -7.020 4.125 2.394

## C=CO[C@@H](/C=C/OC)COC

Energy above the relaxed shape: 1.543 eV

Positions:
C1 -3.158 -0.242 -0.930
C2 -2.511 0.937 -1.129
O3 -1.260 1.363 -0.624
C4 -0.708 0.450 0.228
C5 0.117 -0.561 -0.358
C6 0.297 -0.696 -1.637
O7 0.929 -1.691 -2.383
C8 1.679 -2.570 -1.491
C9 0.271 1.432 1.044
O10 0.870 0.738 2.072
C11 1.715 1.448 2.806
H12 -4.047 -0.351 -1.474
H13 -2.592 -1.085 -0.431
H14 -2.928 1.699 -1.819
H15 -1.378 0.107 1.019
H16 0.688 -1.341 0.409
H17 -0.271 -0.113 -2.303
H18 2.161 -3.300 -2.189
H19 0.952 -3.264 -0.973
H20 2.425 -2.114 -0.859
H21 1.072 1.889 0.442
H22 -0.321 2.198 1.502
H23 2.200 0.787 3.540
H24 1.207 2.265 3.391
H25 2.569 1.893 2.259

Forces:
C1 3.279 0.551 0.765
C2 0.114 0.317 -0.462
O3 -3.262 -0.480 -1.931
C4 2.633 2.785 3.405
C5 2.459 -4.221 2.882
C6 -0.146 -1.468 -2.679
O7 0.938 0.552 2.645
C8 -1.208 -2.540 -2.190
C9 -0.303 -0.528 -0.376
O10 -1.166 -2.724 -0.915
C11 2.106 1.811 2.557
H12 -1.056 -0.469 -0.339
H13 -1.283 0.997 -0.543
H14 0.365 -0.458 0.810
H15 -0.329 -0.297 -0.352
H16 -1.721 2.343 -1.939
H17 -0.386 0.891 -0.769
H18 0.024 0.898 0.496
H19 0.702 1.201 0.144
H20 -0.160 0.426 0.165
H21 -0.506 -0.148 -0.462
H22 -0.661 0.827 -0.077
H23 -0.339 0.104 -0.109
H24 0.365 -0.421 -0.490
H25 -0.456 0.052 -0.233